# Calculated conformers (gas phase, atoms numbered as in the SMILES, hydrogens last, ±0.4 kJ/mol)

## COC(=O)c1ccccc1OC[Si](C)(C)C

conformer: shape, relative energy (kJ/mol)
- 1: C1-O2-C3-O4 -2°; O2-C3-C5-C6 -26°; C9-C10-O11-C12 -6°; C10-O11-C12-Si13 -175°; O11-C12-Si13-C14 57°, 0.0
- 2: C1-O2-C3-O4 1°; O2-C3-C5-C6 -157°; C9-C10-O11-C12 4°; C10-O11-C12-Si13 175°; O11-C12-Si13-C14 59°, 0.1
- 3: C1-O2-C3-O4 -2°; O2-C3-C5-C6 141°; C9-C10-O11-C12 -17°; C10-O11-C12-Si13 -84°; O11-C12-Si13-C14 62°, 9.1

## COC(=O)c1ccccc1SC#Cc1cnc2nscc2c1

- 1: C1-O2-C3-O4 6°; O2-C3-C5-C6 -132°; C9-C10-S11-C12 -139°, 0.0
- 2: C1-O2-C3-O4 6°; O2-C3-C5-C6 -133°; C9-C10-S11-C12 -137°, 4.3
- 3: C1-O2-C3-O4 5°; O2-C3-C5-C6 -132°; C9-C10-S11-C12 -139°, 4.4
- 4: C1-O2-C3-O4 -1°; O2-C3-C5-C6 50°; C9-C10-S11-C12 -136°, 6.8

## COC(=O)c1cccnc1C(F)F

- 1: C1-O2-C3-O4 5°; O2-C3-C5-C6 -137°; N9-C10-C11-F12 -139°, 0.0
- 2: C1-O2-C3-O4 0°; O2-C3-C5-C6 -23°; N9-C10-C11-F12 -3°, 1.6
- 3: C1-O2-C3-O4 5°; O2-C3-C5-C6 -146°; N9-C10-C11-F12 -7°, 3.0
- 4: C1-O2-C3-O4 0°; O2-C3-C5-C6 158°; N9-C10-C11-F12 32°, 5.0

## COC(=O)c1cccnc1NC(=O)N(C)[C@H]1CS1

- 1: C1-O2-C3-O4 0°; O2-C3-C5-C6 -7°; N9-C10-N11-C12 -14°; C10-N11-C12-O13 -123°; N11-C12-N14-C15 16°; hydrogen bond N11-H···O4 1.90 Å, 0.0
- 2: C1-O2-C3-O4 -3°; O2-C3-C5-C6 37°; N9-C10-N11-C12 -136°; C10-N11-C12-O13 2°; N11-C12-N14-C15 -161°, 0.6
- 3: C1-O2-C3-O4 -1°; O2-C3-C5-C6 -6°; N9-C10-N11-C12 -11°; C10-N11-C12-O13 -126°; N11-C12-N14-C15 -169°; hydrogen bond N11-H···O4 1.90 Å, 1.3
- 4: C1-O2-C3-O4 -4°; O2-C3-C5-C6 39°; N9-C10-N11-C12 -137°; C10-N11-C12-O13 1°; N11-C12-N14-C15 19°, 4.8
- 5: C1-O2-C3-O4 -1°; O2-C3-C5-C6 -7°; N9-C10-N11-C12 33°; C10-N11-C12-O13 7°; N11-C12-N14-C15 13°; hydrogen bond N11-H···O4 1.85 Å, 5.4